Bonds broken and formed, calculated (isolated molecules, 298.15 K, bond dissociation enthalpies in kJ/mol, from a machine-learned potential, ±1.7 kJ/mol):

[N-]=[N+]=CCO + water, O -> hydrogen peroxide, OO + CC=[N+]=[N-]: ΔH 259.4 kJ/mol
  broken: O-C in [N-]=[N+]=CCO 320.6, O-H in water, O 496.4
  formed: O-O in hydrogen peroxide, OO 209.5, C-H in CC=[N+]=[N-] 348.1

[N-]=[N+]=CCl + hydrogen chloride, Cl -> chlorine, ClCl + diazomethane, C=[N+]=[N-]: ΔH 84.5 kJ/mol
  broken: Cl-C in [N-]=[N+]=CCl 306.9, Cl-H in hydrogen chloride, Cl 431.1
  formed: Cl-Cl in chlorine, ClCl 242.0, C-H in diazomethane, C=[N+]=[N-] 411.5